Enthalpies of isomers (calculated, isolated molecules, 298.15 K)

C9H15NO (±0.9 kJ/mol)

isomer	ΔH relative to the lowest isomer listed (kJ/mol)
CO[C@H]1CC[C@H](C#N)C[C@H]1C	0
CO[C@H]1CC[C@H](C#N)C[C@@H]1C	2
CO[C@H]1CC[C@@H](C#N)C[C@H]1C	2
CO[C@H]1CC[C@@H](C#N)C[C@@H]1C	3

C8H7F3O (±2 kJ/mol)

isomer	ΔH relative to the lowest isomer listed (kJ/mol)
Cc1cccc(OC(F)(F)F)c1	0
OCc1cccc(C(F)(F)F)c1	14
OCc1ccc(C(F)(F)F)cc1	15
COc1cccc(C(F)(F)F)c1	38